Conformers, calculated (isolated molecules, atoms numbered as in the SMILES, hydrogens last, machine-learned potential, ±0.4 kJ/mol)

NN[C@H]1CCC[C@](CNC2CC2)(NC(=O)c2ncncn2)CC1

conformer: shape | relative energy (kJ/mol)
- 1: H24-N1-N2-C3 -35°; N1-N2-C3-C4 -78°; C6-C7-C8-N9 68°; C7-C8-N9-C10 -167°; C8-N9-C10-C11 156° | 0.00
- 2: H24-N1-N2-C3 29°; N1-N2-C3-C4 72°; C6-C7-C8-N9 -175°; C7-C8-N9-C10 -174°; C8-N9-C10-C11 158° | 2.18
- 3: H24-N1-N2-C3 157°; N1-N2-C3-C4 -74°; C6-C7-C8-N9 -54°; C7-C8-N9-C10 -85°; C8-N9-C10-C11 -54° | 3.28
- 4: H24-N1-N2-C3 158°; N1-N2-C3-C4 166°; C6-C7-C8-N9 -155°; C7-C8-N9-C10 -79°; C8-N9-C10-C11 172°; hydrogen bond N13-H···N9 2.13 Å | 7.09
- 5: H24-N1-N2-C3 153°; N1-N2-C3-C4 -73°; C6-C7-C8-N9 45°; C7-C8-N9-C10 60°; C8-N9-C10-C11 143°; hydrogen bond N13-H···N17 2.13 Å | 10.70

NN[C@H]1CCC[C@@](CNC2CC2)(NC(=O)c2ncncn2)CC1

- 1: H24-N1-N2-C3 -154°; N1-N2-C3-C4 68°; C6-C7-C8-N9 -179°; C7-C8-N9-C10 -164°; C8-N9-C10-C11 153° | 0.00
- 2: H24-N1-N2-C3 32°; N1-N2-C3-C4 -64°; C6-C7-C8-N9 -180°; C7-C8-N9-C10 -161°; C8-N9-C10-C11 152° | 2.75
- 3: H24-N1-N2-C3 -30°; N1-N2-C3-C4 -71°; C6-C7-C8-N9 44°; C7-C8-N9-C10 176°; C8-N9-C10-C11 86°; hydrogen bond N9-H···O15 2.05 Å; hydrogen bond N13-H···N21 2.13 Å | 7.93
- 4: H24-N1-N2-C3 155°; N1-N2-C3-C4 162°; C6-C7-C8-N9 83°; C7-C8-N9-C10 -83°; C8-N9-C10-C11 -59°; hydrogen bond N13-H···N9 2.12 Å | 9.82
- 5: H24-N1-N2-C3 87°; N1-N2-C3-C4 163°; C6-C7-C8-N9 52°; C7-C8-N9-C10 179°; C8-N9-C10-C11 86°; hydrogen bond N13-H···N17 2.14 Å | 15.57

NN[C@H]1CCC[C@H](F)C1

- 1: H10-N1-N2-C3 -87°; N1-N2-C3-C4 73°; N2 on C3 equatorial; F8 on C7 axial | 0.00
- 2: H10-N1-N2-C3 -156°; N1-N2-C3-C4 71°; N2 on C3 equatorial; F8 on C7 axial | 2.87
- 3: H10-N1-N2-C3 -152°; N1-N2-C3-C4 -56°; N2 on C3 equatorial; F8 on C7 axial | 4.35
- 4: H10-N1-N2-C3 152°; N1-N2-C3-C4 61°; N2 on C3 equatorial; F8 on C7 axial | 5.09
- 5: H10-N1-N2-C3 32°; N1-N2-C3-C4 -57°; N2 on C3 equatorial; F8 on C7 axial | 7.36